**Proton affinities, calculated (isolated molecules, 298.15 K, from a machine-learned potential, ±2 kJ/mol)**

C#Cc1ccc2ccc(CN)cc2n1

{"ion_formed": "C#Cc1ccc2ccc(CN)cc2[nH+]1", "atom": "N", "proton_affinity_kj_per_mol": 972.6}
{"ion_formed": "C#Cc1ccc2ccc(C[NH3+])cc2n1", "atom": "N", "proton_affinity_kj_per_mol": 920.4}

CC(=O)Oc1cccnc1-c1ccccc1

{"ion_formed": "CC(=O)Oc1ccc[nH+]c1-c1ccccc1", "atom": "N", "proton_affinity_kj_per_mol": 957.3}
{"ion_formed": "CC(=[OH+])Oc1cccnc1-c1ccccc1", "atom": "O", "proton_affinity_kj_per_mol": 837.1}

CC(=O)CNC(=O)CC#N

{"ion_formed": "CC(=O)CNC(=[OH+])CC#N", "atom": "O", "proton_affinity_kj_per_mol": 849.1}
{"ion_formed": "CC(=O)CNC(=O)CC#[NH+]", "atom": "N", "proton_affinity_kj_per_mol": 798.8}

CC(=N)C(F)(F)F

{"ion_formed": "CC(=[NH2+])C(F)(F)F", "atom": "N", "proton_affinity_kj_per_mol": 853.7}